# Calculated bonds broken and formed (isolated molecules, 298.15 K, bond dissociation enthalpies in kcal/mol, from a machine-learned potential, ±0.5 kcal/mol)

BrN1CC1 + chloromethane (CCl) → bromomethane (CBr) + ClN1CC1; broken Br-N in BrN1CC1 45.7, C-Cl in chloromethane (CCl) 83.6; formed Br-C in bromomethane (CBr) 70.2, N-Cl in ClN1CC1 55.8; ΔH 129.3 - 126.0 = 3.3 kcal/mol

O=C(C=CCCl)CS + methane (C) → methanethiol (CS) + CC(=O)C=CCCl; broken S-C in O=C(C=CCCl)CS 67.4, C-H in methane (C) 104.7; formed S-C in methanethiol (CS) 74.4, C-H in CC(=O)C=CCCl 95.8; ΔH 172.1 - 170.2 = 1.9 kcal/mol

CS(=O)CC(N)=S + chloromethane (CCl) → methane (C) + NC(=S)CS(=O)CCl; broken H-C in CS(=O)CC(N)=S 102.2, C-Cl in chloromethane (CCl) 83.6; formed H-C in methane (C) 104.7, C-Cl in NC(=S)CS(=O)CCl 80.9; ΔH 185.8 - 185.6 = 0.2 kcal/mol

C#CCC[N+](=O)[O-] + chloromethane (CCl) → C#CCC(C)[N+](=O)[O-] + hydrogen chloride (Cl); broken C-H in C#CCC[N+](=O)[O-] 97.1, C-Cl in chloromethane (CCl) 83.6; formed C-C in C#CCC(C)[N+](=O)[O-] 89.1, H-Cl in hydrogen chloride (Cl) 103.0; ΔH 180.7 - 192.1 = -11.4 kcal/mol

[SiH3]OCCl + methane (C) → chloromethane (CCl) + CO[SiH3]; broken Cl-C in [SiH3]OCCl 83.0, C-H in methane (C) 104.7; formed Cl-C in chloromethane (CCl) 83.6, C-H in CO[SiH3] 96.8; ΔH 187.7 - 180.4 = 7.3 kcal/mol